## Isomers of C11H9F3O2, computed (gas phase, 298.15 K, machine-learned potential, ±3 kJ/mol)

isomer	ΔH relative to the lowest isomer listed (kJ/mol)
O=C(/C=C(\O)C(F)F)Cc1ccc(F)cc1	83.2
O=C(/C=C\O)Cc1ccc(C(F)(F)F)cc1	30.2
CC(=O)C(=O)Cc1ccc(C(F)(F)F)cc1	29.8
CC(=O)/C=C(\O)c1ccc(C(F)(F)F)cc1	0.0